## Molecules in contact (calculated, isolated molecules, best geometry found, against the relaxed molecules far apart, ±0.1 kcal/mol)

pair	binding energy (kcal/mol)
C=C[C@@H]1C[C@@H]1Cl with S (hydrogen sulfide)	4.8
CC(=C=O)C#N with c1ccccc1 (benzene)	4.8